Tautomeric equilibria, computed (isolated molecules, 298.15 K, ±3 kJ/mol)

tautomer A: tautomer B, ΔH (A to B) (kJ/mol), ΔG (A to B) (kJ/mol), B at equilibrium (%)
Cc1ccc(CC(=O)Cc2ccc(Cl)cc2)cc1: Cc1ccc(C=C(O)Cc2ccc(Cl)cc2)cc1, 36, 35, <1
Cc1ccc(CC(O)=Cc2ccc(Cl)cc2)cc1: Cc1ccc(C=C(O)Cc2ccc(Cl)cc2)cc1, 0, 0, 50